Conformers of C#C[C@@H]1CN[C@@]2(N)CN[C@H](N)C[C@@]2(C(F)F)C1, calculated (gas phase, atoms numbered as in the SMILES, hydrogens last, from a machine-learned potential, ±0.1 kcal/mol)

conformer,shape,relative energy (kcal/mol)
1,N5-C6-N7-H23 160°; N9-C10-N11-H29 -79°; C12-C13-C14-F15 45°; C2 on C3 equatorial; N7 on C6 axial; C8 on C6 equatorial; C12 on C13 axial; C14 on C13 equatorial; N5 on C6 axial; N7 on C6 equatorial; N11 on C10 axial; C14 on C13 axial; C17 on C13 equatorial,0.00
2,N5-C6-N7-H23 -63°; N9-C10-N11-H29 -71°; C12-C13-C14-F15 177°,0.18
3,N5-C6-N7-H23 45°; N9-C10-N11-H29 -52°; C12-C13-C14-F15 60°,0.56
4,N5-C6-N7-H23 -64°; N9-C10-N11-H29 66°; C12-C13-C14-F15 -58°,1.60
5,N5-C6-N7-H23 134°; N9-C10-N11-H29 -68°; C12-C13-C14-F15 58°,1.68